**Enthalpies of homolysis, calculated (isolated molecules, 298.15 K, ±0.019 eV)**

**C1CCCNCC1**

bond,radicals formed,enthalpy of homolysis (eV)
C-H,[CH]1CCCNCC1 + [H],4.176
C-H,[CH]1CCCCNC1 + [H],4.193
C-H,[CH]1CCCCCN1 + [H],3.882
N-H,C1CCC[N]CC1 + [H],4.070

**FC(F)(F)c1ccc(C2NC2c2ccco2)cc1**

bond,radicals formed,enthalpy of homolysis (eV)
C-F,[F] + F[C](F)c1ccc(C2NC2c2ccco2)cc1,5.173
C-C,F[C](F)F + [c]1ccc(C2NC2c2ccco2)cc1,4.818
C-C,FC(F)(F)c1cc[c]cc1 + [CH]1NC1c1ccco1,4.819
C-C,FC(F)(F)c1ccc(C2[CH]N2)cc1 + [c]1ccco1,5.198
C-H,FC(F)(F)c1[c]cc(C2NC2c2ccco2)cc1 + [H],4.943
C-H,FC(F)(F)c1c[c]c(C2NC2c2ccco2)cc1 + [H],4.917
C-H,FC(F)(F)c1ccc([C]2NC2c2ccco2)cc1 + [H],4.208
N-H,FC(F)(F)c1ccc(C2[N]C2c2ccco2)cc1 + [H],4.227
C-H,FC(F)(F)c1ccc(C2N[C]2c2ccco2)cc1 + [H],4.225
C-H,FC(F)(F)c1ccc(C2NC2c2[c]cco2)cc1 + [H],5.221
C-H,FC(F)(F)c1ccc(C2NC2c2c[c]co2)cc1 + [H],5.206
C-H,FC(F)(F)c1ccc(C2NC2c2cc[c]o2)cc1 + [H],5.212

**CN(C)CSCS**

bond,radicals formed,enthalpy of homolysis (eV)
C-N,[CH3] + C[N]CSCS,3.427
C-N,C[N]C + [CH2]SCS,3.217
C-S,[CH2]N(C)C + [S]CS,2.924
C-S,CN(C)C[S] + [CH2]S,2.891
C-S,[CH2]SCN(C)C + [SH],2.904
C-H,[CH2]N(C)CSCS + [H],3.951
C-H,CN(C)[CH]SCS + [H],3.876
C-H,CN(C)CS[CH]S + [H],3.883
S-H,CN(C)CSC[S] + [H],3.727